**Enthalpies of isomers of C5H12N2O, computed (gas phase, 298.15 K, from a machine-learned potential, ±0.18 kcal/mol)**

| isomer | relative enthalpy (kcal/mol) |
| --- | --- |
| CN(C)[N@]1C[C@@H]1CO | 1.0 |
| CN(C)[N@]1C[C@H]1CO | 0.0 |